Bonds broken and formed (computed, gas phase, 298.15 K, bond dissociation enthalpies in kJ/mol, machine-learned potential, ±2 kJ/mol)

C#Cc1ccncc1C=C + chloromethane (CCl) -> propyne (C#CC) + C=Cc1cnccc1Cl; broken C-C in C#Cc1ccncc1C=C 576.9, C-Cl in chloromethane (CCl) 349.7; formed C-C in propyne (C#CC) 528.0, C-Cl in C=Cc1cnccc1Cl 397.6; ΔH 926.6 - 925.6 = 1.0 kJ/mol